## Geometry and vibrations of C=C/C=C(\C(=O)CC#N)S(C)(=O)=O, C8H9NO3S, computed (gas phase, Å, at the energy minimum)

22
C=C/C=C(\C(=O)CC#N)S(C)(=O)=O
C -0.706 -0.881 0.883
H -1.115 -2.592 -0.414
H -1.419 -4.167 1.446
O -0.875 1.806 1.927
H -1.113 -2.800 2.653
C -0.503 0.118 -0.005
C -0.695 -0.057 -1.477
C 1.577 1.645 1.151
H 2.188 1.466 0.272
H -0.611 -0.622 1.933
N 2.653 0.709 -1.984
O -0.299 2.688 -0.325
H -0.257 1.822 -2.416
C 0.088 0.791 -2.478
H 1.791 2.622 1.579
C -1.016 -2.268 0.609
C 1.523 0.762 -2.221
O -1.480 -0.876 -1.899
H -0.121 0.387 -3.466
S -0.130 1.706 0.708
C -1.190 -3.127 1.624
H 1.712 0.867 1.898

Harmonic vibrations (cm^-1): 29, 40, 81, 117, 127, 148, 175, 201, 222, 252, 282, 308, 333, 349, 364, 377, 440, 477, 518, 527, 561, 654, 687, 748, 782, 926, 952, 964, 972, 976, 980, 989, 1011, 1027, 1150, 1180, 1221, 1256, 1313, 1322, 1360, 1367, 1374, 1448, 1456, 1458, 1469, 1609, 1664, 1741, 2298, 3062, 3085, 3148, 3151, 3152, 3165, 3188, 3226, 3253
Zero-point energy: 101.1 kcal/mol
Entropy at 298.15 K (vibrations below 60 cm^-1 counted as 60): 486.7 J/(mol K)
Rotational constants (GHz): 0.829, 0.642, 0.472